Electron affinities of radicals, calculated (gas phase, 298.15 K, from a machine-learned potential, ±3 kJ/mol)

radical	anion	electron affinity (kJ/mol)
[NH]NCc1snc2c1COCC2NC(=O)c1nonc1NN	[NH-]NCc1snc2c1COCC2NC(=O)c1nonc1NN	84
[NH]Nc1nonc1C(=O)NC1COCc2c1nsc2CNN	[NH-]Nc1nonc1C(=O)NC1COCc2c1nsc2CNN	101
N[N]Cc1snc2c1COCC2NC(=O)c1nonc1NN	N[N-]Cc1snc2c1COCC2NC(=O)c1nonc1NN	103
N[N]c1nonc1C(=O)NC1COCc2c1nsc2CNN	N[N-]c1nonc1C(=O)NC1COCc2c1nsc2CNN	171
[CH2]C(=O)Nc1cc(OC(=O)C2CCCOC2)cnn1	[CH2-]C(=O)Nc1cc(OC(=O)C2CCCOC2)cnn1	228
CN(C)c1c(C(=O)n2ccnn2)ccc2c1CCC[C]2C#N	CN(C)c1c(C(=O)n2ccnn2)ccc2c1CCC[C-]2C#N	238
CN(C[S])c1c[nH]c(C(=O)Nc2cc(C(F)F)ccc2C(F)F)c1	CN(C[S-])c1c[nH]c(C(=O)Nc2cc(C(F)F)ccc2C(F)F)c1	243
CC(=O)Nc1cc(OC(=O)[C]2CCCOC2)cnn1	CC(=O)Nc1cc(OC(=O)[C-]2CCCOC2)cnn1	247
[O]Cc1ccnc(C=O)c1	O=Cc1cc(C[O-])ccn1	256
CN(CS)C1=C[N]C(C(=O)Nc2cc(C(F)F)ccc2C(F)F)=C1	CN(CS)c1c[n-]c(C(=O)Nc2cc(C(F)F)ccc2C(F)F)c1	274
CC(=O)[N]c1cc(OC(=O)C2CCCOC2)cnn1	CC(=O)[N-]c1cc(OC(=O)C2CCCOC2)cnn1	328
CN(CS)c1c[nH]c(C(=O)[N]c2cc(C(F)F)ccc2C(F)F)c1	CN(CS)c1c[nH]c(C(=O)[N-]c2cc(C(F)F)ccc2C(F)F)c1	362
NNCc1snc2c1COCC2[N]C(=O)c1nonc1NN	NNCc1snc2c1COCC2[N-]C(=O)c1nonc1NN	366